# Geometry, calculated (isolated molecules, Å, at the energy minimum)

26
C12H14
H 3.255 0.399 -2.274
C 2.229 0.066 -2.102
H 2.225 -1.026 -2.144
H -2.664 -2.084 3.766
C 1.351 0.619 -3.187
C -1.033 -1.099 2.778
C -3.342 -0.881 2.124
C -2.376 -1.419 2.964
H -1.321 0.945 0.103
H -4.385 -1.124 2.268
H 1.276 -1.392 -0.003
H 0.946 1.194 1.639
C 1.764 1.461 -4.133
C 1.315 -0.326 0.201
H 1.788 1.569 -0.544
C 1.766 0.501 -0.742
C -2.959 -0.026 1.094
H 0.311 0.311 -3.162
H 2.794 1.790 -4.177
H -3.705 0.395 0.435
H 1.406 -0.353 2.334
H -0.284 -1.518 3.438
C 0.814 0.114 1.545
H 1.088 1.839 -4.886
C -0.640 -0.242 1.754
C -1.618 0.287 0.910
SMILES: C=CC/C=C/Cc1ccccc1

26
C12H14
H 4.510 -1.203 0.333
C 0.008 -1.299 -0.909
C -1.576 0.496 -1.760
H -2.699 -0.856 -0.524
H 0.332 -2.118 -1.554
C 1.139 -0.932 0.022
H -2.484 2.717 1.423
C -0.394 -0.125 -1.756
H 0.386 0.261 -2.403
C 1.922 0.178 2.024
C -2.779 0.151 -0.938
C 0.884 -0.191 1.177
C -2.216 2.066 0.604
H -4.008 1.001 0.681
H 1.709 0.748 2.918
C -3.051 1.116 0.186
C 3.496 -0.917 0.574
H -1.249 2.212 0.141
C 2.453 -1.289 -0.269
H -0.133 0.100 1.409
H -3.658 0.130 -1.588
H 2.661 -1.866 -1.162
H 4.040 0.105 2.381
H -0.839 -1.663 -0.327
C 3.233 -0.182 1.723
H -1.687 1.360 -2.406
SMILES: C=CC/C=C\Cc1ccccc1

18
C6H10OS
H -1.049 -1.733 -0.317
C 0.536 0.274 1.399
C 1.458 -0.587 -0.782
H 0.297 0.155 2.451
H 0.767 -1.296 -2.744
H -1.364 -2.207 -2.075
C 1.096 -0.689 0.667
H 1.561 0.461 -1.072
C -0.710 -1.754 -1.344
C 0.469 -1.249 -1.703
H 2.437 -1.047 -0.938
S 0.186 1.904 0.788
H -2.016 2.625 0.369
O 0.417 2.833 1.919
H 1.278 -1.645 1.146
H -1.799 0.906 -0.079
H -1.973 1.380 1.647
C -1.593 1.669 0.669
SMILES: C=CC/C=C\[S@@](C)=O

24
C12H11N
H -0.245 3.532 -0.675
H -1.338 -2.716 2.309
H -2.252 4.408 -1.643
H 2.822 -3.202 1.418
H -1.400 -0.674 0.942
C -0.469 -1.211 1.051
C -0.170 2.641 -1.303
H -3.006 3.576 -3.110
C 0.777 -4.275 2.749
H 0.801 2.670 -1.802
H 1.612 0.629 -0.985
H 2.764 -1.145 0.053
C -0.245 1.411 -0.450
C -2.229 3.599 -2.360
H -1.149 1.298 0.139
C 1.865 -1.486 0.549
C -1.272 2.672 -2.322
C -0.443 -2.362 1.818
N 0.803 -5.240 3.390
C 0.686 -0.746 0.410
H -1.274 1.869 -3.050
C 1.904 -2.641 1.315
C 0.748 -3.082 1.956
C 0.711 0.477 -0.398
SMILES: C=CC/C=C/c1ccc(C#N)cc1

24
C12H11N
H 3.463 0.388 -1.669
C -0.697 1.556 -0.453
C -1.930 0.360 1.326
H 0.750 0.647 -3.065
H 0.103 -2.871 0.769
C -1.689 -3.072 2.729
C 0.481 2.023 -0.890
N -1.894 -4.005 3.383
C -1.436 -1.916 1.919
H 0.531 -0.891 -0.638
C 1.784 0.368 -2.909
C 2.429 0.690 -1.788
H -2.508 1.262 1.476
C -0.929 0.344 0.348
H 1.814 0.793 0.246
H -1.583 2.140 -0.672
H -2.945 -0.725 2.876
H 0.462 2.933 -1.478
C -2.180 -0.751 2.113
H 2.278 -0.184 -3.695
C -0.207 -0.838 0.150
H 2.517 2.263 -0.376
C -0.454 -1.959 0.928
C 1.837 1.446 -0.630
SMILES: C=CC/C=C\c1ccc(C#N)cc1